Bond lengths and angles, calculated (gas phase, atoms numbered as in the SMILES, hydrogens last)

C1=N[C@@H]1c1ccncc1

| bond | length (Å) |
| --- | --- |
| C1=N2 | 1.253 |
| N2-C3 | 1.549 |
| C3-C4 | 1.477 |
| C4:C5 | 1.393 |
| C5:C6 | 1.388 |
| C6:N7 | 1.336 |
| N7:C8 | 1.335 |
| C8:C9 | 1.389 |
| C3-C1 | 1.450 |
| C9:C4 | 1.392 |

| angle | value (degrees) |
| --- | --- |
| N2-C1-C3 | 69.5 |
| C1-N2-C3 | 61.3 |
| N2-C3-C4 | 117.6 |
| N2-C3-C1 | 49.3 |
| C4-C3-C1 | 121.7 |
| C3-C4-C5 | 122.2 |
| C3-C4-C9 | 120.4 |
| C5-C4-C9 | 117.4 |
| C4-C5-C6 | 118.9 |
| C5-C6-N7 | 124.1 |
| C6-N7-C8 | 116.5 |
| N7-C8-C9 | 123.9 |
| C8-C9-C4 | 119.2 |

C#CCC[P@@H]CN

| bond | length (Å) |
| --- | --- |
| C1#C2 | 1.206 |
| C2-C3 | 1.461 |
| C3-C4 | 1.533 |
| C4-P5 | 1.848 |
| P5-C6 | 1.851 |
| C6-N7 | 1.464 |

| angle | value (degrees) |
| --- | --- |
| C1-C2-C3 | 178.2 |
| C2-C3-C4 | 111.7 |
| C3-C4-P5 | 111.7 |
| C4-P5-C6 | 101.3 |
| P5-C6-N7 | 108.8 |

N#Cc1nnc(S(=O)(=O)c2cnncc2C(=O)Cc2ncco2)[nH]1

| bond | length (Å) |
| --- | --- |
| N1#C2 | 1.157 |
| C2-C3 | 1.424 |
| C3:N4 | 1.319 |
| N4:N5 | 1.366 |
| N5:C6 | 1.312 |
| C6-S7 | 1.762 |
| S7=O8 | 1.430 |
| S7=O9 | 1.419 |
| S7-C10 | 1.769 |
| C10:C11 | 1.393 |
| C11:N12 | 1.331 |
| N12:N13 | 1.329 |
| N13:C14 | 1.329 |
| C14:C15 | 1.397 |
| C15-C16 | 1.507 |
| C16=O17 | 1.211 |
| C16-C18 | 1.513 |
| C18-C19 | 1.489 |
| C19:N20 | 1.291 |
| N20:C21 | 1.391 |
| C21:C22 | 1.349 |
| C22:O23 | 1.366 |
| C6:N24 | 1.356 |
| N24:C3 | 1.356 |
| C15:C10 | 1.382 |
| O23:C19 | 1.347 |

| angle | value (degrees) |
| --- | --- |
| N1-C2-C3 | 178.2 |
| C2-C3-N4 | 125.5 |
| C2-C3-N24 | 123.3 |
| N4-C3-N24 | 111.2 |
| C3-N4-N5 | 106.9 |
| N4-N5-C6 | 106.8 |
| N5-C6-S7 | 125.5 |
| N5-C6-N24 | 111.6 |
| S7-C6-N24 | 122.9 |
| C6-S7-O8 | 106.9 |
| C6-S7-O9 | 108.0 |
| C6-S7-C10 | 102.0 |
| O8-S7-O9 | 122.8 |
| O8-S7-C10 | 106.8 |

O=C(CCc1ccccc1)NCB(O)O

| bond | length (Å) |
| --- | --- |
| O1=C2 | 1.232 |
| C2-C3 | 1.511 |
| C3-C4 | 1.530 |
| C4-C5 | 1.503 |
| C5:C6 | 1.394 |
| C6:C7 | 1.391 |
| C7:C8 | 1.390 |
| C8:C9 | 1.391 |
| C9:C10 | 1.390 |
| C2-N11 | 1.343 |
| N11-C12 | 1.467 |
| C12-B13 | 1.593 |
| B13-O14 | 1.364 |
| B13-O15 | 1.349 |
| C10:C5 | 1.395 |

| angle | value (degrees) |
| --- | --- |
| O1-C2-C3 | 121.1 |
| O1-C2-N11 | 122.5 |
| C3-C2-N11 | 116.4 |
| C2-C3-C4 | 111.2 |
| C3-C4-C5 | 111.4 |
| C4-C5-C6 | 121.1 |
| C4-C5-C10 | 120.3 |
| C6-C5-C10 | 118.6 |
| C5-C6-C7 | 120.8 |
| C6-C7-C8 | 120.1 |
| C7-C8-C9 | 119.6 |
| C8-C9-C10 | 120.1 |
| C9-C10-C5 | 120.8 |
| C2-N11-C12 | 123.6 |

COc1ccc([C@@H](NOC(C)=O)C(=O)O)cc1

| bond | length (Å) |
| --- | --- |
| C1-O2 | 1.415 |
| O2-C3 | 1.357 |
| C3:C4 | 1.393 |
| C4:C5 | 1.392 |
| C5:C6 | 1.390 |
| C6-C7 | 1.509 |
| C7-N8 | 1.461 |
| N8-O9 | 1.442 |
| O9-C10 | 1.355 |
| C10-C11 | 1.497 |
| C10=O12 | 1.204 |
| C7-C13 | 1.519 |
| C13=O14 | 1.198 |
| C13-O15 | 1.349 |
| C6:C16 | 1.395 |
| C16:C17 | 1.384 |
| C17:C3 | 1.396 |

| angle | value (degrees) |
| --- | --- |
| C1-O2-C3 | 117.1 |
| O2-C3-C4 | 124.4 |
| O2-C3-C17 | 115.7 |
| C4-C3-C17 | 120.0 |
| C3-C4-C5 | 119.5 |
| C4-C5-C6 | 120.8 |
| C5-C6-C7 | 120.2 |
| C5-C6-C16 | 119.1 |
| C7-C6-C16 | 120.7 |
| C6-C7-N8 | 107.9 |
| C6-C7-C13 | 109.9 |
| N8-C7-C13 | 109.3 |
| C7-N8-O9 | 106.8 |
| N8-O9-C10 | 113.8 |

CC(=O)N1CCO[C@@H](C)C1

| bond | length (Å) |
| --- | --- |
| C1-C2 | 1.512 |
| C2=O3 | 1.221 |
| C2-N4 | 1.367 |
| N4-C5 | 1.453 |
| C5-C6 | 1.514 |
| C6-O7 | 1.418 |
| O7-C8 | 1.418 |
| C8-C9 | 1.509 |
| C8-C10 | 1.523 |
| C10-N4 | 1.450 |

| angle | value (degrees) |
| --- | --- |
| C1-C2-O3 | 121.0 |
| C1-C2-N4 | 117.2 |
| O3-C2-N4 | 121.8 |
| C2-N4-C5 | 119.3 |
| C2-N4-C10 | 125.1 |
| C5-N4-C10 | 114.1 |
| N4-C5-C6 | 109.2 |
| C5-C6-O7 | 111.2 |
| C6-O7-C8 | 111.1 |
| O7-C8-C9 | 107.5 |
| O7-C8-C10 | 110.2 |
| C9-C8-C10 | 111.9 |
| C8-C10-N4 | 110.1 |